Relaxed molecules: calculated positions (Å); atoms in no particular order

Positions:
H1 -1.490 0.072 1.709
C2 1.544 0.904 0.200
H3 -0.335 1.230 -2.376
C4 2.881 -0.700 1.384
O5 3.280 -1.820 1.623
H6 -2.038 -2.103 -0.852
C7 1.894 -0.383 0.359
H8 0.810 -0.088 -2.065
C9 -1.052 -0.269 -1.041
O10 -3.524 -0.455 -0.139
O11 0.682 1.441 -0.673
H12 -0.996 1.695 1.110
H13 3.263 0.167 1.956
C14 -1.145 -1.589 -1.181
H15 -0.347 -2.157 -1.641
H16 1.483 -1.200 -0.213
C17 -1.816 0.992 1.228
H18 1.979 1.672 0.827
H19 -2.632 1.446 1.784
S20 -2.496 0.580 -0.384
C21 0.058 0.561 -1.614

SMILES: C=C(CO/C=C/C=O)[S@](C)=O

Positions:
H1 3.470 -1.147 -4.883
C2 0.908 0.445 -1.532
H3 1.956 0.994 0.343
C4 -2.345 -0.273 1.344
H5 0.543 -1.542 -3.343
O6 -3.322 1.038 4.493
C7 -1.116 1.099 2.924
C8 -0.026 1.088 2.065
H9 0.876 1.616 2.342
C10 -2.260 0.415 2.545
O11 -4.417 -0.189 3.083
C12 -1.245 -0.272 0.500
B13 2.352 -0.797 -3.346
H14 -3.255 -0.792 1.090
N15 -3.421 0.422 3.442
O16 1.325 -1.514 -3.896
H17 0.009 0.632 -2.095
H18 -1.093 1.622 3.866
H19 3.120 0.450 -1.608
C20 1.111 0.430 -0.045
C21 2.246 -0.101 -1.950
C22 1.422 -0.774 -0.884
O23 3.511 -0.686 -4.042
H24 1.025 -1.772 -0.821
C25 -0.074 0.409 0.847
H26 -1.300 -0.805 -0.439

SMILES: O=[N+]([O-])c1ccc([C@H]2[C@@H]3[C@@H](B(O)O)[C@H]23)cc1

Positions:
O1 -2.931 2.910 1.756
C2 -1.131 2.168 -0.930
H3 0.956 2.217 1.772
C4 -0.277 -0.659 0.471
H5 0.363 -3.832 -2.036
N6 -1.036 1.595 2.225
C7 1.506 -1.945 -0.510
C8 0.589 0.395 0.726
C9 1.930 0.259 0.357
C10 -0.771 2.639 0.439
H11 0.753 -4.515 -0.438
C12 1.173 -4.123 -1.365
H13 -0.532 -2.629 -0.320
H14 -1.136 1.195 3.143
H15 2.624 1.065 0.557
H16 -0.301 2.007 -1.609
C17 0.169 -1.829 -0.140
H18 -0.369 3.653 0.416
H19 -2.575 1.614 -2.350
C20 2.388 -0.894 -0.257
C21 -2.378 1.949 -1.342
C22 -1.833 2.469 1.538
H23 -1.319 -0.573 0.750
C24 0.115 1.683 1.327
H25 3.424 -1.005 -0.543
H26 1.779 -4.888 -1.841
O27 2.044 -3.037 -1.114
H28 -3.223 2.112 -0.686

SMILES: C=C[C@H]1C(=O)N[C@H]1c1ccc(OC)cc1

Positions:
H1 2.916 -1.648 0.486
H2 2.341 -1.387 -1.161
H3 3.043 -0.051 -0.249
H4 -0.396 -2.557 -0.362
C5 -0.073 0.700 -0.707
H6 1.423 1.240 2.099
C7 0.848 0.315 2.156
H8 1.342 -0.341 2.874
N9 -2.044 2.293 -0.848
Si10 0.721 -0.500 0.484
H11 0.466 1.617 -0.919
H12 -2.203 0.388 0.015
C13 -0.341 -2.033 0.593
H14 -0.139 0.561 2.550
C15 -1.562 0.920 -0.667
H16 -0.910 0.849 -2.755
O17 -3.030 2.615 -0.202
H18 -1.157 -0.794 -1.978
H19 -1.359 -1.808 0.915
H20 0.083 -2.726 1.321
O21 -1.441 3.024 -1.620
C22 2.412 -0.937 -0.170
C23 -0.944 0.258 -1.854

SMILES: C[Si](C)(C)[C@H]1C[C@@H]1[N+](=O)[O-]

Positions:
H1 -0.682 -1.838 -0.620
C2 -1.109 0.251 -0.371
C3 0.657 -0.875 0.796
H4 -4.256 -0.563 -1.781
S5 1.968 1.590 0.833
H6 -2.556 1.256 -1.678
H7 2.711 -0.091 2.357
H8 3.672 1.406 2.440
H9 -1.437 -1.480 0.941
H10 2.162 -0.198 -0.680
C11 -2.261 0.269 -1.333
H12 -1.333 0.930 0.457
C13 1.312 0.184 -0.112
H14 3.940 0.266 1.096
C15 0.195 0.702 -1.037
C16 -3.265 -0.789 -1.409
C17 3.200 0.686 1.776
H18 1.254 -1.782 0.869
C19 -0.731 -1.115 0.197
H20 0.540 -0.457 1.798
H21 0.276 0.218 -2.011
O22 0.910 1.990 1.798
H23 0.242 1.781 -1.191
O24 -2.222 -0.701 -2.387
H25 -3.188 -1.640 -0.744

SMILES: C[S@](=O)[C@H]1CC[C@H]([C@@H]2CO2)C1

Positions:
H1 -3.011 -2.495 1.343
H2 2.002 1.817 -1.768
C3 -1.407 0.341 0.118
H4 -2.669 -0.981 2.222
O5 1.150 1.599 0.742
C6 1.106 0.586 -0.238
N7 1.471 -0.678 0.408
O8 -1.191 -2.004 -0.320
H9 -0.414 1.609 -1.300
O10 3.441 0.932 -0.654
C11 -0.280 0.619 -0.866
C12 2.180 0.857 -1.287
H13 2.159 0.067 -2.044
H14 -3.802 -0.969 0.884
H15 1.070 -1.460 -0.097
H16 -1.177 0.760 1.101
H17 -2.326 0.843 -0.198
C18 -2.880 -1.422 1.248
H19 2.085 1.783 0.890
H20 -0.318 -0.112 -1.675
C21 -1.758 -1.121 0.288
H22 3.499 0.120 -0.134
H23 1.072 -0.691 1.338

SMILES: CC(=O)CC[C@](N)(O)CO

Positions:
C1 2.182 -0.670 -0.214
C2 1.666 -0.871 1.221
H3 -3.705 -1.289 1.264
H4 -2.305 -3.226 0.614
C5 -1.841 -2.291 0.897
O6 0.598 3.113 -1.662
H7 0.313 2.052 -3.463
H8 2.121 -1.771 1.637
H9 -1.082 2.235 -0.702
H10 0.152 -3.033 0.622
C11 0.168 -0.989 1.273
C12 -2.018 -0.012 1.635
H13 -1.457 3.273 -2.182
C14 -0.631 0.093 1.636
H15 -2.623 0.837 1.927
H16 1.879 -1.519 -0.830
C17 0.853 0.660 -1.862
H18 1.990 -0.031 1.839
H19 -0.161 1.025 1.924
C20 1.671 0.600 -0.813
C21 -0.455 -2.181 0.903
H22 1.955 1.530 -0.332
H23 3.274 -0.656 -0.189
H24 0.545 -0.247 -2.371
C25 0.291 1.924 -2.385
C26 -2.628 -1.205 1.264
C27 -0.753 2.647 -1.648

SMILES: C(=C\[C@H]1CO1)/CCc1ccccc1

Positions:
H1 3.220 -0.387 1.062
H2 2.579 -2.070 -2.149
O3 -1.824 1.700 0.390
H4 0.921 -2.445 -1.676
H5 1.265 -0.953 -2.524
C6 -0.772 -0.284 -0.286
O7 -2.436 -0.185 1.443
H8 -2.410 2.275 2.297
C9 3.075 -0.889 0.116
C10 1.652 -1.642 -1.772
B11 0.690 -0.264 0.298
H12 0.922 0.282 1.334
H13 -1.074 -1.321 -0.450
C14 1.857 -0.942 -0.455
C15 -1.774 0.371 0.604
H16 -3.730 2.039 1.141
C17 -2.714 2.405 1.262
H18 3.948 -1.343 -0.341
H19 -2.643 3.447 0.969
H20 -0.752 0.205 -1.264

SMILES: C=C(C)BCC(=O)OC